Binding of pairs of molecules (calculated, isolated molecules, best geometry found, against the relaxed molecules far apart, from a machine-learned potential, ±0.1 kcal/mol)

pair                      energy gained on contact (kcal/mol)
N/C=C/S with N#Cc1ccccc1  7.0
c1ccncc1 with c1ccoc1     3.1